## Acidities, computed (gas phase, 298.15 K, machine-learned potential, ±0.5 kcal/mol)

### CC(=O)C1CC(Cl)CS1

ion formed	atom	deprotonation enthalpy (kcal/mol)
CC(=O)[C-]1CC(Cl)CS1	C	355.7
[CH2-]C(=O)C1CC(Cl)CS1	C	358.2

### CC(=O)C1CC(F)C1

ion formed	atom	deprotonation enthalpy (kcal/mol)
[CH2-]C(=O)C1CC(F)C1	C	360.6
CC(=O)[C-]1CC(F)C1	C	364.5